Conformers (computed, gas phase, atoms numbered as in the SMILES, hydrogens last, from a machine-learned potential, ±0.4 kJ/mol):

NNc1cccc(F)c1:

conformer: shape | energy above the lowest (kJ/mol)
1: H10-N1-N2-C3 -35°; N1-N2-C3-C4 159° | 0.0
2: H10-N1-N2-C3 -93°; N1-N2-C3-C4 161° | 3.7

NNc1cccc(N)c1[C@H](Cl)N[C@]12CC[C@H](NN)C[C@@H]1C2:

1: H22-N1-N2-C3 -78°; N1-N2-C3-C4 13°; C6-C7-N8-H28 12°; C7-C9-C10-Cl11 -118°; C9-C10-N12-C13 -179°; N12 on C13 axial; C21 on C13 equatorial; N17 on C16 equatorial; C21 on C20 equatorial | 0.0
2: H22-N1-N2-C3 -37°; N1-N2-C3-C4 -11°; C6-C7-N8-H28 -156°; C7-C9-C10-Cl11 88°; C9-C10-N12-C13 -87°; hydrogen bond N8-H···N12 2.00 Å | 17.9
3: H22-N1-N2-C3 -87°; N1-N2-C3-C4 -102°; C6-C7-N8-H28 -19°; C7-C9-C10-Cl11 75°; C9-C10-N12-C13 -80°; N12 on C13 axial; C21 on C13 equatorial; N17 on C16 equatorial; C21 on C20 equatorial; hydrogen bond N8-H···N12 2.09 Å | 22.1
4: H22-N1-N2-C3 -37°; N1-N2-C3-C4 -17°; C6-C7-N8-H28 138°; C7-C9-C10-Cl11 -112°; C9-C10-N12-C13 -77°; hydrogen bond N2-H···N12 2.08 Å | 23.0

NNc1cccc(N)c1[C@H](Cl)N[C@]12CC[C@@H](NN)C[C@H]1C2:

1: H22-N1-N2-C3 81°; N1-N2-C3-C4 -13°; C6-C7-N8-H28 138°; C7-C9-C10-Cl11 75°; C9-C10-N12-C13 -179° | 0.0
2: H22-N1-N2-C3 -80°; N1-N2-C3-C4 15°; C6-C7-N8-H28 -137°; C7-C9-C10-Cl11 -105°; C9-C10-N12-C13 179° | 6.9
3: H22-N1-N2-C3 -79°; N1-N2-C3-C4 14°; C6-C7-N8-H28 137°; C7-C9-C10-Cl11 -116°; C9-C10-N12-C13 -171° | 7.9
4: H22-N1-N2-C3 -152°; N1-N2-C3-C4 6°; C6-C7-N8-H28 139°; C7-C9-C10-Cl11 62°; C9-C10-N12-C13 176° | 10.1
5: H22-N1-N2-C3 -37°; N1-N2-C3-C4 -19°; C6-C7-N8-H28 -134°; C7-C9-C10-Cl11 -102°; C9-C10-N12-C13 -70°; hydrogen bond N2-H···N12 2.03 Å | 13.0

NNc1cccc(NC(=O)c2nc[nH]n2)c1:

1: H17-N1-N2-C3 84°; N1-N2-C3-C4 158°; C6-C7-N8-C9 0°; C7-N8-C9-O10 -1°; N8-C9-C11-N12 0°; hydrogen bond N8-H···N12 2.19 Å | 0.0
2: H17-N1-N2-C3 83°; N1-N2-C3-C4 160°; C6-C7-N8-C9 -177°; C7-N8-C9-O10 0°; N8-C9-C11-N12 180° | 1.0
3: H17-N1-N2-C3 -91°; N1-N2-C3-C4 -24°; C6-C7-N8-C9 178°; C7-N8-C9-O10 0°; N8-C9-C11-N12 0°; hydrogen bond N8-H···N12 2.20 Å | 1.2
4: H17-N1-N2-C3 84°; N1-N2-C3-C4 -25°; C6-C7-N8-C9 178°; C7-N8-C9-O10 1°; N8-C9-C11-N12 -179° | 2.9
5: H17-N1-N2-C3 -34°; N1-N2-C3-C4 158°; C6-C7-N8-C9 2°; C7-N8-C9-O10 -1°; N8-C9-C11-N12 -180° | 6.1